**Computed reaction energies (isolated molecules, 298.15 K, ±0.04 eV)**

| reaction | ΔH (eV) | Gibbs energy of reaction (eV) |
| --- | --- | --- |
| N#Cc1ccc(CSCCCl)cc1 + O[N+](=O)[O-] (nitric acid) → N#Cc1ccc(CSCCCl)cc1[N+](=O)[O-] + O (water) | -1.007 | -0.919 |
| N#Cc1ccc(CSCCCl)cc1 + OO (hydrogen peroxide) → N#Cc1ccc(CS(=O)CCCl)cc1 + O (water) | -2.220 | -2.147 |